Reaction enthalpies from bond strengths (calculated, gas phase, 298.15 K, bond dissociation enthalpies in kcal/mol, from a machine-learned potential, ±0.5 kcal/mol):

COCCCC(=O)OC + OO (hydrogen peroxide) -> COC(=O)CO + COCCO
Broken: C-C in COCCCC(=O)OC 87.5, O-O in OO (hydrogen peroxide) 50.1
Formed: C-O in COC(=O)CO 90.9, C-O in COCCO 96.2
ΔH = 137.6 - 187.1 = -49.5 kcal/mol